# Calculated proton affinities (gas phase, 298.15 K, from a machine-learned potential, ±0.02 eV)

## ON=Cc1nnc(O)o1

| ion formed | atom | proton affinity (eV) |
| --- | --- | --- |
| ON=Cc1[nH+]nc(O)o1 | N | 9.081 |
| ON=Cc1n[nH+]c(O)o1 | N | 9.006 |
| O[NH+]=Cc1nnc(O)o1 | N | 8.758 |
| ON=Cc1nnc([OH2+])o1 | O | 6.397 |

## Brc1nnsn1

| ion formed | atom | proton affinity (eV) |
| --- | --- | --- |
| Brc1nsn[nH+]1 | N | 8.362 |
| Brc1n[nH+]sn1 | N | 7.973 |
| Brc1nns[nH+]1 | N | 7.892 |